**Proton affinities, computed (isolated molecules, 298.15 K, ±0.5 kcal/mol)**

**CCC(CC=O)Cc1ccc(Cl)cc1**

ion formed	atom	proton affinity (kcal/mol)
CCC(CC=[OH+])Cc1ccc(Cl)cc1	O	200.2

**CCC(CC=O)S(C)=O**

ion formed	atom	proton affinity (kcal/mol)
CCC(CC=O)S(C)=[OH+]	O	220.6

**CCC(CC=O)c1ccco1**

ion formed	atom	proton affinity (kcal/mol)
CCC(CC=[OH+])c1ccco1	O	201.6

**CCC([SiH3])CC=O**

ion formed	atom	proton affinity (kcal/mol)
CCC([SiH3])CC=[OH+]	O	189.0

**CCCC(CC=O)OC(F)(F)F**

ion formed	atom	proton affinity (kcal/mol)
CCCC(CC=[OH+])OC(F)(F)F	O	190.8

**CN(C)C(CC#N)CC=O**

ion formed	atom	proton affinity (kcal/mol)
C[NH+](C)C(CC#N)CC=O	N	226.2
CN(C)C(CC#[NH+])CC=O	N	198.0

**CN(C)C(CC=O)C[N+](=O)[O-]**

ion formed	atom	proton affinity (kcal/mol)
C[NH+](C)C(CC=O)C[N+](=O)[O-]	N	224.9

**CN(C)CC(CC=O)c1ccccc1**

ion formed	atom	proton affinity (kcal/mol)
C[NH+](C)CC(CC=O)c1ccccc1	N	238.6

**CN(C)CC(O)CC=O**

ion formed	atom	proton affinity (kcal/mol)
C[NH+](C)CC(O)CC=O	N	233.3

**COC(=O)C(CC=O)Cc1ccc([N+](=O)[O-])cc1**

ion formed	atom	proton affinity (kcal/mol)
COC(=[OH+])C(CC=O)Cc1ccc([N+](=O)[O-])cc1	O	207.4

**COC(=O)CC(C#N)CC=O**

ion formed	atom	proton affinity (kcal/mol)
COC(=[OH+])CC(C#N)CC=O	O	204.9
COC(=O)CC(C#[NH+])CC=O	N	198.8
C[OH+]C(=O)CC(C#N)CC=O	O	190.5

**COC(=O)CC(CC=O)C(F)F**

ion formed	atom	proton affinity (kcal/mol)
COC(=[OH+])CC(CC=O)C(F)F	O	208.7